## Isomers (calculated, isolated molecules, 298.15 K)

### C5H6O5 (±1.9 kJ/mol)

isomer	relative enthalpy (kJ/mol)
CC(=O)C(C(=O)O)C(=O)O	0
O=C(O)CCC(=O)C(=O)O	4
CC(=O)OCC(=O)C(=O)O	53
O=CCOC(=O)CC(=O)O	67
O=C(O)C(=O)C(=O)CCO	135

### C9H13NO2 (±0.9 kJ/mol)

isomer	relative enthalpy (kJ/mol)
CC#C[C@H]1CC[C@H]([N+](=O)[O-])CC1	0
CC#C[C@H]1CC[C@@H]([N+](=O)[O-])CC1	9

### C9H15NO2 (±0.9 kJ/mol)

isomer	relative enthalpy (kJ/mol)
CC(=O)C[C@@H]1CC[C@H]1NC(C)=O	0
CC(=O)C[C@@H]1CC[C@@H]1NC(C)=O	7